# Bonds broken and formed, calculated (isolated molecules, 298.15 K, bond dissociation enthalpies in kcal/mol, machine-learned potential, ±0.5 kcal/mol)

CC1CCCCC1=O + BrBr (bromine) → CC1CC(Br)CCC1=O + Br (hydrogen bromide): ΔH -13.7 kcal/mol
  broken: C-H in CC1CCCCC1=O 99.3, Br-Br in BrBr (bromine) 46.0
  formed: C-Br in CC1CC(Br)CCC1=O 71.8, H-Br in Br (hydrogen bromide) 87.2

NCCC=NCF + F (hydrogen fluoride) → NCCF + C=NCF: ΔH 16.8 kcal/mol
  broken: C-C in NCCC=NCF 94.5, F-H in F (hydrogen fluoride) 136.3
  formed: C-F in NCCF 113.9, C-H in C=NCF 100.1